## Conformers of COC(=O)C[C@H](N)CN, computed (gas phase, atoms numbered as in the SMILES, hydrogens last, from a machine-learned potential, ±0.4 kJ/mol)

| conformer | shape | ΔE (kJ/mol) |
| --- | --- | --- |
| 1 | C1-O2-C3-O4 1°; O2-C3-C5-C6 -172°; C3-C5-C6-N7 -67°; C5-C6-N7-H16 177°; C5-C6-C8-N9 57°; hydrogen bond N7-H···O4 2.26 Å | 0.00 |
| 2 | C1-O2-C3-O4 1°; O2-C3-C5-C6 -176°; C3-C5-C6-N7 -68°; C5-C6-N7-H16 -177°; C5-C6-C8-N9 -65° | 1.62 |
| 3 | C1-O2-C3-O4 0°; O2-C3-C5-C6 -172°; C3-C5-C6-N7 -67°; C5-C6-N7-H16 62°; C5-C6-C8-N9 60°; hydrogen bond N7-H···O4 2.28 Å | 2.37 |
| 4 | C1-O2-C3-O4 1°; O2-C3-C5-C6 -178°; C3-C5-C6-N7 -65°; C5-C6-N7-H16 -179°; C5-C6-C8-N9 -180°; hydrogen bond N7-H···O4 2.29 Å | 3.15 |
| 5 | C1-O2-C3-O4 -1°; O2-C3-C5-C6 178°; C3-C5-C6-N7 60°; C5-C6-N7-H16 173°; C5-C6-C8-N9 -61°; hydrogen bond N7-H···O4 2.26 Å | 5.06 |